# Heats of reaction, calculated (isolated molecules, 298.15 K, machine-learned potential, ±0.9 kcal/mol)

reaction,ΔH (kcal/mol)
COC(Cc1ccc(C)cc1)OC + C (methane) -> CCc1ccc(C)cc1 + COCOC,7.0
COC(Cc1ccc(C)cc1)OC + ClCl (chlorine) -> COC(OC)C(Cl)c1ccc(C)cc1 + Cl (hydrogen chloride),-28.0
COC(Cc1ccc(C)cc1)OC + O[N+](=O)[O-] (nitric acid) -> COC(Cc1ccc(C)c([N+](=O)[O-])c1)OC + O (water),-29.3
COC(Cc1ccc(C)cc1)OC + ClCl (chlorine) -> COC(Cl)(Cc1ccc(C)cc1)OC + Cl (hydrogen chloride),-34.4
COC(Cc1ccc(C)cc1)OC + ClCl (chlorine) -> COC(Cc1ccc(C)cc1Cl)OC + Cl (hydrogen chloride),-30.2
COC(Cc1ccc(C)cc1)OC + ClCl (chlorine) -> COC(Cc1ccc(C)c(Cl)c1)OC + Cl (hydrogen chloride),-30.5
COC(Cc1ccc(C)cc1)OC + O[N+](=O)[O-] (nitric acid) -> COC(Cc1ccc(C)cc1[N+](=O)[O-])OC + O (water),-29.3
COC(Cc1ccc(Cl)cc1)(NC(C)=O)OC + ClCl (chlorine) -> COC(Cc1ccc(Cl)c(Cl)c1)(NC(C)=O)OC + Cl (hydrogen chloride),-25.1
COC(Cc1ccc(Cl)cc1)(NC(C)=O)OC + C (methane) -> CCc1ccc(Cl)cc1 + COC(NC(C)=O)OC,7.4
COC(Cc1ccc(Cl)cc1)(NC(C)=O)OC + ClCl (chlorine) -> COC(NC(C)=O)(OC)C(Cl)c1ccc(Cl)cc1 + Cl (hydrogen chloride),-22.5
COC(Cc1ccc(Cl)cc1)(NC(C)=O)OC + O[N+](=O)[O-] (nitric acid) -> COC(Cc1ccc(Cl)c([N+](=O)[O-])c1)(NC(C)=O)OC + O (water),-22.1
COC(Cc1ccc(Cl)cc1)(NC(C)=O)OC + O (water) -> CC(=O)O (acetic acid) + COC(N)(Cc1ccc(Cl)cc1)OC,2.5
COC(Cc1ccc(Cl)cc1)(NC(C)=O)OC + C (methane) -> CC (ethane) + COC(Cc1ccc(Cl)cc1)(NC=O)OC,9.4
COC(Cc1ccc(Cl)cc1)(NC(C)=O)OC + O[N+](=O)[O-] (nitric acid) -> COC(Cc1ccc(Cl)cc1[N+](=O)[O-])(NC(C)=O)OC + O (water),-25.4
COC(Cc1ccc(Cl)cc1)(NC(C)=O)OC + ClCl (chlorine) -> COC(Cc1ccc(Cl)cc1)(NC(=O)CCl)OC + Cl (hydrogen chloride),-26.7
COC(Cc1ccc(N)cc1)(OC)C(F)(F)F + O[N+](=O)[O-] (nitric acid) -> COC(Cc1ccc(N)cc1[N+](=O)[O-])(OC)C(F)(F)F + O (water),-29.9
COC(Cc1ccc(N)cc1)(OC)C(F)(F)F + O[N+](=O)[O-] (nitric acid) -> COC(Cc1ccc(N)c([N+](=O)[O-])c1)(OC)C(F)(F)F + O (water),-32.8
COC(Cc1ccc(N)cc1)(OC)C(F)(F)F + ClCl (chlorine) -> COC(Cc1ccc(N)cc1Cl)(OC)C(F)(F)F + Cl (hydrogen chloride),-29.2
COC(Cc1ccc(N)cc1)(OC)C(F)(F)F + ClCl (chlorine) -> COC(Cc1ccc(N)c(Cl)c1)(OC)C(F)(F)F + Cl (hydrogen chloride),-30.8
COC(Cc1ccc(N)cc1)(OC)C(F)(F)F + C (methane) -> COC(C)(OC)C(F)(F)F + Cc1ccc(N)cc1,1.2
COC(Cc1ccc(N)cc1)(OC)C(F)(F)F + C (methane) -> CC(F)(F)F + COC(Cc1ccc(N)cc1)OC,-3.1
COC(Cc1ccc(N)cc1)(OC)C(F)(F)F + ClCl (chlorine) -> COC(OC)(C(Cl)c1ccc(N)cc1)C(F)(F)F + Cl (hydrogen chloride),-24.8
COC(Cc1ccc(N)cc1)(OC)C(F)(F)F + ClCl (chlorine) -> COC(Cc1ccc(N)cc1)(OCCl)C(F)(F)F + Cl (hydrogen chloride),-29.4
COC(Cc1ccc(N)cc1)OC + ClCl (chlorine) -> COC(Cc1ccc(N)c(Cl)c1)OC + Cl (hydrogen chloride),-30.9
COC(Cc1ccc(N)cc1)OC + ClCl (chlorine) -> COC(OC)C(Cl)c1ccc(N)cc1 + Cl (hydrogen chloride),-28.4
COC(Cc1ccc(N)cc1)OC + O[N+](=O)[O-] (nitric acid) -> COC(Cc1ccc(N)c([N+](=O)[O-])c1)OC + O (water),-33.0
COC(Cc1ccc(N)cc1)OC + ClCl (chlorine) -> COC(Cl)(Cc1ccc(N)cc1)OC + Cl (hydrogen chloride),-34.6
COC(Cc1ccc(N)cc1)OC + O[N+](=O)[O-] (nitric acid) -> COC(Cc1ccc(N)cc1[N+](=O)[O-])OC + O (water),-29.1
COC(Cc1ccc(N)cc1)OC + C (methane) -> COC(C)OC + Cc1ccc(N)cc1,2.8
COC(Cc1ccc(N)cc1)OC + ClCl (chlorine) -> COC(Cc1ccc(N)cc1Cl)OC + Cl (hydrogen chloride),-30.2
COC(Cc1ccc(N)cc1)OC + C (methane) -> CCc1ccc(N)cc1 + COCOC,7.1
COC(Cc1ccccc1)(OC)C1CO1 + O[N+](=O)[O-] (nitric acid) -> COC(Cc1ccc([N+](=O)[O-])cc1)(OC)C1CO1 + O (water),-30.2
COC(Cc1ccccc1)(OC)C1CO1 + C (methane) -> CCc1ccccc1 (ethylbenzene) + COC(OC)C1CO1,7.9
COC(Cc1ccccc1)(OC)C1CO1 + ClCl (chlorine) -> COC(Cc1ccccc1)(OC)C1OC1Cl + Cl (hydrogen chloride),-30.7
COC(Cc1ccccc1)(OC)C1CO1 + O[N+](=O)[O-] (nitric acid) -> COC(Cc1ccccc1[N+](=O)[O-])(OC)C1CO1 + O (water),-29.4
COC(Cc1ccccc1)(OC)C1CO1 + ClCl (chlorine) -> COC(Cc1ccccc1Cl)(OC)C1CO1 + Cl (hydrogen chloride),-29.2
COC(Cc1ccccc1)(OC)C1CO1 + ClCl (chlorine) -> COC(Cc1cccc(Cl)c1)(OC)C1CO1 + Cl (hydrogen chloride),-29.1
COC(Cc1ccccc1)(OC)C1CO1 + ClCl (chlorine) -> COC(Cc1ccccc1)(OCCl)C1CO1 + Cl (hydrogen chloride),-30.7
COC(Cc1ccccc1)(OC)C1CO1 + C (methane) -> CC1CO1 (methyloxirane) + COC(Cc1ccccc1)OC,4.8
COC(Cc1ccco1)(OC)C(C)C + ClCl (chlorine) -> COC(Cc1ccco1)(OCCl)C(C)C + Cl (hydrogen chloride),-31.8
COC(Cc1ccco1)(OC)C(C)C + ClCl (chlorine) -> COC(Cc1ccco1)(OC)C(C)(C)Cl + Cl (hydrogen chloride),-26.9
COC(Cc1ccco1)(OC)C(C)C + ClCl (chlorine) -> COC(Cc1cc(Cl)co1)(OC)C(C)C + Cl (hydrogen chloride),-26.5
COC(Cc1ccco1)(OC)C(C)C + ClCl (chlorine) -> COC(Cc1occc1Cl)(OC)C(C)C + Cl (hydrogen chloride),-27.6
COC(Cc1ccco1)(OC)C(C)C + C (methane) -> COC(C)(OC)C(C)C + Cc1ccco1 (2-methylfuran),0.8
COC(Cc1ccco1)(OC)C(C)C + C (methane) -> CCC (propane) + COC(C)(Cc1ccco1)OC,1.9
COC(Cc1ccco1)(OC)C(C)C + O[N+](=O)[O-] (nitric acid) -> COC(Cc1occc1[N+](=O)[O-])(OC)C(C)C + O (water),-28.3
COC(Cc1ccco1)(OC)C(C)C + O[N+](=O)[O-] (nitric acid) -> COC(Cc1cc([N+](=O)[O-])co1)(OC)C(C)C + O (water),-27.9